Electron affinities of radicals, calculated (gas phase, 298.15 K, ±0.4 kcal/mol):

radical: anion | electron affinity (kcal/mol)
O=C[CH]C(C=O)CCl: O=C[CH-]C(C=O)CCl | 57.7
O=C[CH]C(O)C=O: O=C[CH-]C(O)C=O | 61.0
O=CC[C](O)C=O: O=CC[C-](O)C=O | 43.6
[O]C(C=O)CC=O: O=CCC([O-])C=O | 64.3
O=C[CH]CB(O)O: O=C[CH-]CB(O)O | 53.8
[O]B(O)CCC=O: O=CCCB([O-])O | 76.2